Reaction thermochemistry, computed (isolated molecules, 298.15 K, from a machine-learned potential, ±0.6 kcal/mol):

reaction,type,reaction enthalpy (kcal/mol),Gibbs energy of reaction (kcal/mol)
N#CCC(=O)OCF + C (methane) = CCC#N + O=COCF,exchange of groups with methane,4.2,2.4
N#CCC(=O)OCF + O (water) = N#CCC(=O)O + OCF,hydrolysis of the C(=O)-O bond,-0.5,-1.8